# Calculated isomers of C5H13N3 (isolated molecules, 298.15 K, machine-learned potential, ±0.4 kcal/mol)

{"isomer": "NN[C@@H]1CCCCN1", "delta_h_relative_to_the_lowest_isomer_listed_kcal_per_mol": 0.0}
{"isomer": "CN(C)[C@@H]1CCNN1", "delta_h_relative_to_the_lowest_isomer_listed_kcal_per_mol": 13.7}